Enthalpies of isomers (calculated, gas phase, 298.15 K)

C10H13N (±2 kJ/mol):

isomer	ΔH relative to the lowest isomer listed (kJ/mol)
c1cnc2c(c1)CCCCC2	0.0
c1ccc(N2CCCC2)cc1	40.1
CCc1ccc2c(c1N)CC2	93.4

C11H13N3OS (±3 kJ/mol):

isomer	ΔH relative to the lowest isomer listed (kJ/mol)
CC(=O)c1c(CS)nc(C#N)nc1C(C)C	0.0
CN[C@@H]1[C@H](CO)Sc2ccncc2[C@H]1C#N	30.1

C5H5BrO3 (±0.8 kJ/mol):

isomer	ΔH relative to the lowest isomer listed (kJ/mol)
O=C[C@@H]1C[C@@H](Br)OC1=O	0.0
O=C[C@@H]1C[C@H](Br)OC1=O	5.0

C9H6F4 (±1 kJ/mol):

isomer	ΔH relative to the lowest isomer listed (kJ/mol)
Fc1ccc(/C=C/C(F)(F)F)cc1	0.0
Fc1ccc(/C=C\C(F)(F)F)cc1	16.8